Geometry (calculated, isolated molecules, Å, at the energy minimum)

19
C5H10N2O2
H -0.525 -0.582 -2.220
H -1.210 -0.801 1.816
O -3.105 0.604 0.694
H -0.641 0.746 1.244
C -0.922 -0.255 0.916
H 3.094 1.679 0.710
H -3.870 0.622 0.105
H 0.973 -1.243 0.937
H 1.589 1.156 1.452
H 0.736 0.412 -2.784
C 0.882 -0.085 -0.848
H 2.833 -0.029 1.040
O -2.341 -0.628 -1.008
C -2.163 -0.131 0.077
N 0.437 -0.296 -2.135
C 0.226 -0.960 0.198
N 1.806 0.771 -0.636
H -0.143 -1.872 -0.268
C 2.345 0.892 0.707
SMILES: C/N=C(/N)CCC(=O)O

19
C5H10N2O2
H 0.674 3.078 -0.079
N -1.709 0.451 1.287
H 1.235 -2.709 -0.005
C -0.348 -1.293 0.297
H -2.373 -0.287 1.433
N 0.203 1.058 0.072
H -2.089 1.379 1.265
H -1.056 2.747 -0.124
O 1.294 -0.156 -2.069
H -0.539 -1.811 1.239
H -0.173 2.650 1.412
H -1.093 -1.662 -0.413
C -0.600 0.174 0.531
C 1.301 -1.425 -1.665
H 1.038 0.418 -1.302
C -0.108 2.451 0.338
C 1.061 -1.651 -0.180
H 1.790 -1.077 0.392
O 1.492 -2.335 -2.430
SMILES: C/N=C(\N)CCC(=O)O

15
C3H9N3
N 0.181 -0.173 1.363
H 1.844 0.109 -2.667
H -1.034 0.337 -1.541
C -1.055 -0.254 2.120
H -1.736 -1.013 1.716
H -1.587 0.703 2.132
N -1.105 0.424 -0.540
N 1.116 -0.222 -2.049
H -1.967 0.110 -0.133
H 2.134 -0.113 -0.142
H -0.830 -0.529 3.147
H 1.487 1.392 -0.802
C 0.062 0.140 0.130
C 1.306 0.321 -0.702
H 1.185 -1.231 -2.031
SMILES: C/N=C(\N)CN